Computed geometry of NS(=O)(=O)c1ccnc(B(O)O)c1S, C5H7BN2O4S2 (isolated molecules, Å, at the energy minimum)

Rotational constants (GHz): 1.060, 0.388, 0.302

21
C5H7BN2O4S2
O 1.538 -3.198 -1.840
S -2.049 -0.727 -0.319
H -2.469 -0.428 0.919
H -1.474 -2.864 -0.999
O -0.243 3.039 1.860
S -1.036 1.986 1.327
H -2.424 1.939 -0.422
N -1.870 2.618 0.085
B 0.431 -2.638 -1.307
C 1.442 1.052 0.766
H -1.317 3.226 -0.501
H 1.774 1.936 1.289
H 2.298 -2.642 -1.629
N 1.958 -0.939 -0.443
O -0.738 -3.305 -1.429
O -1.968 1.266 2.131
H 3.407 0.329 0.271
C 2.341 0.156 0.201
C -0.333 -0.368 -0.034
C 0.089 0.795 0.629
C 0.644 -1.234 -0.556